Geometry and vibrations of Br/C=C/C=C/C=C\c1ccccc1, C12H11Br (computed, gas phase, Å, at the energy minimum)

Vibrational wavenumbers, cm⁻¹: 28, 38, 78, 91, 120, 189, 200, 226, 249, 309, 370, 414, 445, 461, 527, 544, 626, 687, 712, 742, 770, 778, 794, 833, 862, 886, 939, 946, 980, 992, 1006, 1016, 1023, 1049, 1095, 1104, 1161, 1173, 1196, 1201, 1220, 1254, 1296, 1315, 1326, 1332, 1357, 1443, 1480, 1530, 1602, 1623, 1648, 1660, 1671, 3145, 3147, 3164, 3171, 3174, 3175, 3183, 3192, 3200, 3209, 3213
Zero-point energy: 5.182 eV
Entropy at 298.15 K (vibrations below 60 cm^-1 counted as 60): 474.5 J/(mol K)
Rotational constants (GHz): 1.487, 0.147, 0.136

24
Br/C=C/C=C/C=C\c1ccccc1
Br 5.191 3.253 1.591
C 3.383 2.958 2.005
C 2.603 2.148 1.282
C 1.211 1.924 1.606
C 0.411 1.106 0.893
C -0.988 0.913 1.204
C -1.839 0.062 0.596
C -1.518 -0.920 -0.449
C -2.428 -1.125 -1.493
C -2.162 -2.040 -2.502
C -0.987 -2.786 -2.476
C -0.089 -2.614 -1.429
C -0.352 -1.692 -0.423
H 3.044 3.501 2.873
H 3.013 1.634 0.421
H 0.808 2.444 2.469
H 0.821 0.593 0.031
H -1.392 1.555 1.979
H -2.883 0.111 0.884
H -3.344 -0.550 -1.514
H -2.871 -2.175 -3.306
H -0.781 -3.503 -3.257
H 0.815 -3.206 -1.389
H 0.335 -1.591 0.406